## Computed conformers (gas phase, atoms numbered as in the SMILES, hydrogens last, machine-learned potential, ±0.4 kJ/mol)

### C=CC/C=C/c1cccc(-c2cccs2)c1

conformer: shape | ΔE (kJ/mol)
1: C1-C2-C3-C4 -119°; C2-C3-C4-C5 -118°; C4-C5-C6-C7 162°; C9-C10-C11-C12 26° | 0.0
2: C1-C2-C3-C4 -116°; C2-C3-C4-C5 -116°; C4-C5-C6-C7 9°; C9-C10-C11-C12 29° | 0.2
3: C1-C2-C3-C4 118°; C2-C3-C4-C5 118°; C4-C5-C6-C7 19°; C9-C10-C11-C12 -26° | 0.3
4: C1-C2-C3-C4 -116°; C2-C3-C4-C5 -118°; C4-C5-C6-C7 13°; C9-C10-C11-C12 -153° | 0.3
5: C1-C2-C3-C4 -118°; C2-C3-C4-C5 -119°; C4-C5-C6-C7 -18°; C9-C10-C11-C12 -155° | 0.4

### NS(=O)(=O)c1sc(C(=O)O)cc1SC(F)(F)F

1: H18-N1-S2-O3 179°; N1-S2-C5-S6 120°; S6-C7-C8-O9 0°; C7-C8-O10-H20 -180°; C11-C12-S13-C14 -69° | 0.0
2: H18-N1-S2-O3 179°; N1-S2-C5-S6 -124°; S6-C7-C8-O9 1°; C7-C8-O10-H20 180°; C11-C12-S13-C14 -79° | 7.1
3: H18-N1-S2-O3 -179°; N1-S2-C5-S6 -124°; S6-C7-C8-O9 180°; C7-C8-O10-H20 -180°; C11-C12-S13-C14 -80° | 7.1
4: H18-N1-S2-O3 134°; N1-S2-C5-S6 -121°; S6-C7-C8-O9 0°; C7-C8-O10-H20 180°; C11-C12-S13-C14 -76° | 7.6
5: H18-N1-S2-O3 -130°; N1-S2-C5-S6 -2°; S6-C7-C8-O9 179°; C7-C8-O10-H20 -180°; C11-C12-S13-C14 -73° | 11.1

### OCN1CCCCC[C@]1(Cl)B(O)O

1: H14-O1-C2-N3 60°; O1-C2-N3-C4 83°; C8-C9-B11-O12 -89°; C9-B11-O12-H27 176°; C9-B11-O13-H28 10° | 0.0
2: H14-O1-C2-N3 180°; O1-C2-N3-C4 80°; C8-C9-B11-O12 -100°; C9-B11-O12-H27 -14°; C9-B11-O13-H28 14°; hydrogen bond O12-H···O1 2.01 Å | 12.6
3: H14-O1-C2-N3 -164°; O1-C2-N3-C4 76°; C8-C9-B11-O12 -89°; C9-B11-O12-H27 -9°; C9-B11-O13-H28 10° | 12.7
4: H14-O1-C2-N3 -62°; O1-C2-N3-C4 80°; C8-C9-B11-O12 -59°; C9-B11-O12-H27 175°; C9-B11-O13-H28 7° | 22.7
5: H14-O1-C2-N3 -65°; O1-C2-N3-C4 70°; C8-C9-B11-O12 -46°; C9-B11-O12-H27 -179°; C9-B11-O13-H28 176° | 49.2